# Tautomeric equilibria, calculated (gas phase, 298.15 K, from a machine-learned potential, ±1.5 kJ/mol)

tautomer A: tautomer B | ΔH (A to B) (kJ/mol) | ΔG (A to B) (kJ/mol)
NC(=S)N[SiH3]: NC(S)=N[SiH3] | 51.2 | 47.1
NC(=S)N[SiH3]: N=C(S)N[SiH3] | 47.4 | 43.2
NC(N)=S: N=C(N)S | 45.4 | 42.9
NCNC(=S)NC(=O)O: NCN=C(S)N=C(O)O | 94.5 | 93.2
NCNC(=S)NC(=O)O: NCNC(S)=NC(=O)O | 57.0 | 55.3
NCNC(=S)NC(=O)O: NCN=C(S)NC(=O)O | 55.7 | 56.6
NCNC(=S)NC(=O)O: NCNC(=S)N=C(O)O | 54.9 | 53.7
NNC(N)=S: NN=C(N)S | 37.0 | 38.6
NNC(N)=S: N=C(S)NN | 50.1 | 51.1
O=CNC(=S)NC=O: OC=NC(=S)N=CO | 109.5 | 109.3
O=CNC(=S)NC=O: O=CN=C(S)NC=O | 50.7 | 51.4
O=CNC(=S)NC=O: O=CN=C(S)N=CO | 88.2 | 86.4
O=CNC(=S)NC=O: O=CNC(=S)N=CO | 36.1 | 36.6
O=[N+]([O-])NC(=S)NCF: O=[N+]([O-])NC(S)=NCF | 58.7 | 56.9
O=[N+]([O-])NC(=S)NCF: O=[N+]([O-])N=C(S)NCF | 32.5 | 30.5